Conformers (computed, isolated molecules, atoms numbered as in the SMILES, hydrogens last, ±0.1 kcal/mol):

CC/N=C\COC(C)=O

conformer	shape	energy above the lowest (kcal/mol)
1	C1-C2-N3-C4 -96°; N3-C4-C5-O6 161°; C4-C5-O6-C7 -76°; C5-O6-C7-C8 178°	0.00
2	C1-C2-N3-C4 111°; N3-C4-C5-O6 -61°; C4-C5-O6-C7 -70°; C5-O6-C7-C8 180°	0.41
3	C1-C2-N3-C4 -173°; N3-C4-C5-O6 134°; C4-C5-O6-C7 -79°; C5-O6-C7-C8 178°	0.42
4	C1-C2-N3-C4 -139°; N3-C4-C5-O6 -60°; C4-C5-O6-C7 -69°; C5-O6-C7-C8 179°	0.73
5	C1-C2-N3-C4 -109°; N3-C4-C5-O6 66°; C4-C5-O6-C7 -176°; C5-O6-C7-C8 180°	1.04

CN(C)C/C=N/CC#N

conformer	shape	energy above the lowest (kcal/mol)
1	C1-N2-C4-C5 -167°; N2-C4-C5-N6 -130°; C5-N6-C7-C8 -119°	0.00
2	C1-N2-C4-C5 70°; N2-C4-C5-N6 -132°; C5-N6-C7-C8 119°	0.17
3	C1-N2-C4-C5 71°; N2-C4-C5-N6 -1°; C5-N6-C7-C8 120°	2.12
4	C1-N2-C4-C5 61°; N2-C4-C5-N6 -117°; C5-N6-C7-C8 121°	2.23

CN(C)C/C=N\CC#N

conformer	shape	energy above the lowest (kcal/mol)
1	C1-N2-C4-C5 -168°; N2-C4-C5-N6 -155°; C5-N6-C7-C8 -61°	0.00
2	C1-N2-C4-C5 167°; N2-C4-C5-N6 142°; C5-N6-C7-C8 -73°	0.44
3	C1-N2-C4-C5 -173°; N2-C4-C5-N6 52°; C5-N6-C7-C8 -98°	0.60
4	C1-N2-C4-C5 64°; N2-C4-C5-N6 58°; C5-N6-C7-C8 152°	1.18

CN(C)C/C=N/CCN

conformer	shape	energy above the lowest (kcal/mol)
1	C1-N2-C4-C5 67°; N2-C4-C5-N6 -135°; C5-N6-C7-C8 -124°; N6-C7-C8-N9 61°; C7-C8-N9-H23 -69°	0.00
2	C1-N2-C4-C5 68°; N2-C4-C5-N6 -134°; C5-N6-C7-C8 -123°; N6-C7-C8-N9 62°; C7-C8-N9-H23 59°	0.41
3	C1-N2-C4-C5 -71°; N2-C4-C5-N6 128°; C5-N6-C7-C8 128°; N6-C7-C8-N9 64°; C7-C8-N9-H23 -57°	0.56
4	C1-N2-C4-C5 71°; N2-C4-C5-N6 -128°; C5-N6-C7-C8 128°; N6-C7-C8-N9 64°; C7-C8-N9-H23 -57°	0.62
5	C1-N2-C4-C5 72°; N2-C4-C5-N6 -128°; C5-N6-C7-C8 -118°; N6-C7-C8-N9 -177°; C7-C8-N9-H23 60°	1.58

CN(C)C/C=N/CF

conformer	shape	energy above the lowest (kcal/mol)
1	C1-N2-C4-C5 -169°; N2-C4-C5-N6 -133°; C5-N6-C7-F8 -1°	0.00
2	C1-N2-C4-C5 164°; N2-C4-C5-N6 -134°; C5-N6-C7-F8 1°	1.75
3	C1-N2-C4-C5 -67°; N2-C4-C5-N6 -124°; C5-N6-C7-F8 -1°	1.78
4	C1-N2-C4-C5 66°; N2-C4-C5-N6 0°; C5-N6-C7-F8 -1°	2.16
5	C1-N2-C4-C5 -169°; N2-C4-C5-N6 -134°; C5-N6-C7-F8 -133°	2.76

19
CN(C)C/C=N/CF conformer 1, 0.00 kcal/mol
C 2.3183 -0.8155 -1.0795
N 1.1685 -0.6786 -0.2048
C 0.2302 -1.7637 -0.4370
C 0.5255 0.6081 -0.4119
C -0.4978 0.8743 0.6477
N -1.6582 1.2860 0.3434
C -2.5969 1.5616 1.3760
F -2.1291 1.3307 2.6636
H 3.0334 -0.0209 -0.8742
H 2.0421 -0.7695 -2.1443
H 2.8034 -1.7721 -0.8941
H -0.6147 -1.6811 0.2441
H 0.7260 -2.7151 -0.2544
H -0.1575 -1.7626 -1.4673
H 0.0510 0.6944 -1.4004
H 1.2956 1.3806 -0.3385
H -0.1869 0.7047 1.6783
H -3.4708 0.9284 1.2333
H -2.8822 2.6105 1.3200

19
CN(C)C/C=N/CF conformer 2, 1.75 kcal/mol
C 2.5122 0.1806 -0.6183
N 1.2867 0.1212 0.1584
C 1.2642 1.2100 1.1198
C 0.1344 0.1744 -0.7316
C -1.1221 -0.2737 -0.0510
N -1.9012 -1.0894 -0.6310
C -3.0999 -1.4954 0.0183
F -3.3103 -0.9173 1.2649
H 2.5926 1.1111 -1.2021
H 2.5533 -0.6625 -1.3051
H 3.3685 0.1233 0.0514
H 1.2840 2.1953 0.6271
H 0.3743 1.1566 1.7423
H 2.1331 1.1331 1.7706
H -0.0121 1.1950 -1.1293
H 0.3052 -0.4874 -1.5783
H -1.3455 0.1234 0.9379
H -3.0700 -2.5736 0.1647
H -3.9474 -1.2248 -0.6086

19
CN(C)C/C=N/CF conformer 3, 1.78 kcal/mol
C 1.9659 1.1066 -0.3661
N 0.5893 1.3216 -0.7711
C 0.2445 0.5035 -1.9193
C -0.3629 1.1631 0.3191
C -0.4913 -0.2358 0.8576
N -1.6242 -0.8084 0.8888
C -1.7334 -2.1270 1.4115
F -0.5320 -2.6887 1.8279
H 2.1955 0.0606 -0.1175
H 2.1924 1.7253 0.5011
H 2.6261 1.4041 -1.1798
H 0.3487 -0.5751 -1.7303
H -0.7864 0.6993 -2.2100
H 0.8955 0.7644 -2.7524
H -0.0499 1.8247 1.1307
H -1.3477 1.4837 -0.0194
H 0.4085 -0.7373 1.2137
H -2.1425 -2.7773 0.6405
H -2.3961 -2.1076 2.2749

19
CN(C)C/C=N/CF conformer 4, 2.16 kcal/mol
C 1.1066 -1.7290 0.0856
N 1.3388 -0.4252 0.6795
C 0.6206 -0.2501 1.9289
C 1.2001 0.6770 -0.2389
C -0.1494 0.9928 -0.8297
N -1.1954 0.3265 -0.5662
C -2.4301 0.6960 -1.1698
F -2.3587 1.8022 -2.0079
H 1.7065 -1.8255 -0.8192
H 0.0573 -1.9122 -0.1676
H 1.4326 -2.4957 0.7882
H 0.8547 0.7304 2.3438
H 0.9600 -1.0049 2.6381
H -0.4657 -0.3345 1.8218
H 1.8862 0.5207 -1.0779
H 1.5486 1.5883 0.2584
H -0.1730 1.8473 -1.5107
H -3.1480 0.9333 -0.3867
H -2.7917 -0.1375 -1.7696

CN(C)C/C=N\CF

conformer	shape	energy above the lowest (kcal/mol)
1	C1-N2-C4-C5 -73°; N2-C4-C5-N6 168°; C5-N6-C7-F8 10°	0.00
2	C1-N2-C4-C5 -167°; N2-C4-C5-N6 -160°; C5-N6-C7-F8 179°	0.88
3	C1-N2-C4-C5 65°; N2-C4-C5-N6 53°; C5-N6-C7-F8 160°	1.00
4	C1-N2-C4-C5 63°; N2-C4-C5-N6 -112°; C5-N6-C7-F8 177°	3.47

19
CN(C)C/C=N\CF conformer 1, 0.00 kcal/mol
C 0.9681 -1.6868 -0.6188
N 0.8036 -0.3071 -1.0438
C 2.1040 0.3171 -1.2065
C 0.0075 0.4255 -0.0726
C -1.4365 -0.0138 -0.1703
N -2.4224 0.2055 0.5971
C -2.3614 0.9562 1.7953
F -1.1744 1.6550 2.0231
H 1.5225 -2.2397 -1.3744
H 1.5102 -1.7594 0.3372
H -0.0039 -2.1616 -0.4932
H 2.6846 -0.2429 -1.9376
H 2.6743 0.3479 -0.2656
H 1.9816 1.3359 -1.5696
H 0.0644 1.4903 -0.3027
H 0.3873 0.2995 0.9495
H -1.6506 -0.5992 -1.0628
H -3.1572 1.6979 1.7779
H -2.5019 0.2798 2.6378

19
CN(C)C/C=N\CF conformer 2, 0.88 kcal/mol
C 2.2330 0.9215 -0.1615
N 0.8045 0.9991 -0.4066
C 0.1784 1.8969 0.5495
C 0.1994 -0.3157 -0.3322
C -1.2031 -0.2962 -0.8790
N -2.1267 -1.1397 -0.6598
C -1.8597 -2.2321 0.2217
F -2.9962 -2.9976 0.3305
H 2.6685 1.9159 -0.2409
H 2.4654 0.5231 0.8381
H 2.6998 0.2801 -0.9066
H 0.5969 2.8954 0.4410
H 0.3321 1.5638 1.5879
H -0.8932 1.9528 0.3651
H 0.2081 -0.7139 0.6973
H 0.7896 -1.0061 -0.9425
H -1.4221 0.5212 -1.5621
H -1.0707 -2.8797 -0.1667
H -1.6041 -1.8890 1.2266

19
CN(C)C/C=N\CF conformer 3, 1.00 kcal/mol
C 1.4258 0.4589 0.8933
N 0.4382 -0.4491 0.3350
C 0.6160 -1.7850 0.8748
C -0.9081 0.0242 0.6055
C -1.2207 1.3283 -0.0918
N -1.0867 1.5838 -1.3284
C -0.5810 0.5773 -2.2094
F -0.9390 0.9217 -3.4954
H 1.3324 0.5508 1.9864
H 1.3129 1.4484 0.4529
H 2.4244 0.0928 0.6632
H 0.4798 -1.8154 1.9665
H 1.6190 -2.1393 0.6451
H -0.1029 -2.4641 0.4191
H -1.6127 -0.7329 0.2474
H -1.0862 0.1450 1.6858
H -1.6224 2.1297 0.5235
H 0.5048 0.5393 -2.1589
H -0.9937 -0.4143 -2.0146

19
CN(C)C/C=N\CF conformer 4, 3.47 kcal/mol
C -1.3417 0.2185 -1.0040
N -0.6944 -1.0088 -0.5769
C -1.5082 -1.7243 0.3908
C 0.6697 -0.7753 -0.1164
C 0.7725 0.1150 1.1043
N 1.2610 1.2855 1.1879
C 1.8292 1.9020 0.0279
F 2.2304 3.1726 0.3675
H -2.3222 -0.0204 -1.4120
H -1.4772 0.9457 -0.1900
H -0.7521 0.6867 -1.7916
H -2.4477 -2.0082 -0.0807
H -1.7480 -1.1369 1.2874
H -0.9928 -2.6330 0.6988
H 1.2371 -0.3567 -0.9473
H 1.1101 -1.7446 0.1271
H 0.3578 -0.2875 2.0260
H 2.7145 1.3681 -0.3198
H 1.1018 2.0016 -0.7791